## Conformers (calculated, gas phase, atoms numbered as in the SMILES, hydrogens last, machine-learned potential, ±0.1 kcal/mol)

### CP(C)[C@H]1C[C@@H]1c1ccc(C#N)cc1

conformer	shape	relative energy (kcal/mol)
1	C1-P2-C4-C5 95°; C5-C6-C7-C8 -128°	0.00
2	C1-P2-C4-C5 97°; C5-C6-C7-C8 -113°	0.07
3	C1-P2-C4-C5 -135°; C5-C6-C7-C8 -141°	1.78
4	C1-P2-C4-C5 68°; C5-C6-C7-C8 53°	2.01

### CC(=O)N[C@H]1C=CCC[C@@H]1[C@H]1CO1

conformer	shape	relative energy (kcal/mol)
1	C1-C2-N4-C5 164°; C2-N4-C5-C6 143°; C9-C10-C11-C12 86°	0.00
2	C1-C2-N4-C5 -179°; C2-N4-C5-C6 136°; C9-C10-C11-C12 -22°	0.99
3	C1-C2-N4-C5 -171°; C2-N4-C5-C6 105°; C9-C10-C11-C12 -131°	1.28
4	C1-C2-N4-C5 178°; C2-N4-C5-C6 157°; C9-C10-C11-C12 -174°	1.66
5	C1-C2-N4-C5 -11°; C2-N4-C5-C6 152°; C9-C10-C11-C12 95°	3.06